**Computed proton affinities (isolated molecules, 298.15 K, from a machine-learned potential, ±2 kJ/mol)**

COc1nccc(C=O)n1:

ion formed: atom | proton affinity (kJ/mol)
COc1nccc(C=O)[nH+]1: N | 904
COc1nc(C=O)cc[nH+]1: N | 897
COc1nccc(C=[OH+])n1: O | 818
C[OH+]c1nccc(C=O)n1: O | 755

c1ccc(CC2=NOCC2)cc1:

c1ccc(CC2=[NH+]OCC2)cc1: N | 906
c1ccc(CC2=N[OH+]CC2)cc1: O | 817

C=CCC(=O)N(C)CC=O:

C=CCC(=[OH+])N(C)CC=O: O | 918

C#CC(CN)CC#N:

C#CC(C[NH3+])CC#N: N | 919
C#CC(CN)CC#[NH+]: N | 817

CSCSCc1ccccc1:

C[SH+]CSCc1ccccc1: S | 864
CSC[SH+]Cc1ccccc1: S | 855

Cc1c(S(=O)(=O)N(C)c2nnon2)cnc2cnoc12:

Cc1c(S(=O)(=O)N(C)c2nnon2)c[nH+]c2cnoc12: N | 884
Cc1c(S(=O)(=O)N(C)c2nnon2)cnc2c[nH+]oc12: N | 825
Cc1c(S(=O)(=O)N(C)c2nno[nH+]2)cnc2cnoc12: N | 805
Cc1c(S(=O)(=O)N(C)c2non[nH+]2)cnc2cnoc12: N | 796
Cc1c(S(=O)(=[OH+])N(C)c2nnon2)cnc2cnoc12: O | 777
Cc1c(S(=O)(=O)N(C)c2n[nH+]on2)cnc2cnoc12: N | 722